Electron affinities of radicals (computed, isolated molecules, 298.15 K, machine-learned potential, ±2 kJ/mol):

radical,anion,electron affinity (kJ/mol)
CC#CC(=O)C=CC[O],CC#CC(=O)C=CC[O-],237
CS[CH]C(=O)CBr,CS[CH-]C(=O)CBr,209
CSCC(=O)[CH]Br,CSCC(=O)[CH-]Br,226
COC[C]1CCC(c2ccc(C#N)cc2)C1=O,COC[C-]1CCC(c2ccc(C#N)cc2)C1=O,238
COCC1CC[C](c2ccc(C#N)cc2)C1=O,COCC1CC[C-](c2ccc(C#N)cc2)C1=O,253
N#C[CH]OC(=O)c1cccc(S)c1,N#C[CH-]OC(=O)c1cccc(S)c1,189
N#CCOC(=O)c1cccc([S])c1,N#CCOC(=O)c1cccc([S-])c1,273
[CH2]C(=O)N1CC(Br)CC1=O,[CH2-]C(=O)N1CC(Br)CC1=O,215
CSCC=C[CH]C(N)=O,CSCC=C[CH-]C(N)=O,171
CSCC=CCC([NH])=O,CSCC=CCC([NH-])=O,299
C=CC1C[CH]C(=O)C(S(C)(=O)=O)C1,C=CC1C[CH-]C(=O)C(S(C)(=O)=O)C1,233
C=CC1CCC(=O)[C](S(C)(=O)=O)C1,C=CC1CCC(=O)[C-](S(C)(=O)=O)C1,283
[CH2]S(=O)(=O)C1CC(C=C)CCC1=O,C=CC1CCC(=O)C(S([CH2-])(=O)=O)C1,249
O=C(OC[S])C(O)C1CC1,O=C(OC[S-])C(O)C1CC1,256
O=C(OCS)[C](O)C1CC1,O=C(OCS)[C-](O)C1CC1,142
[O]C(C(=O)OCS)C1CC1,O=C(OCS)C([O-])C1CC1,255
[CH2]S(=O)(=O)C=C=O,[CH2-]S(=O)(=O)C=C=O,237
[CH2]S(=O)(=O)C(=O)C(=O)c1ccc(OC)cc1,[CH2-]S(=O)(=O)C(=O)C(=O)c1ccc(OC)cc1,284